# Reaction enthalpies from bond strengths (calculated, isolated molecules, 298.15 K, bond dissociation enthalpies in kcal/mol, from a machine-learned potential, ±0.6 kcal/mol)

Cc1ccc(C(N)=O)o1 + ClCl (chlorine) → Cc1cc(Cl)c(C(N)=O)o1 + Cl (hydrogen chloride)
Broken: C-H in Cc1ccc(C(N)=O)o1 121.1, Cl-Cl in ClCl (chlorine) 57.8
Formed: C-Cl in Cc1cc(Cl)c(C(N)=O)o1 100.4, H-Cl in Cl (hydrogen chloride) 103.0
ΔH = 178.9 - 203.4 = -24.5 kcal/mol

C=CCC=Cc1cccc(F)c1 + ClCl (chlorine) → Fc1cccc(C=CCCl)c1 + C=CCl (vinyl chloride)
Broken: C-C in C=CCC=Cc1cccc(F)c1 81.3, Cl-Cl in ClCl (chlorine) 57.8
Formed: C-Cl in Fc1cccc(C=CCCl)c1 64.9, C-Cl in C=CCl (vinyl chloride) 94.6
ΔH = 139.1 - 159.5 = -20.4 kcal/mol